**Reaction thermochemistry (calculated, isolated molecules, 298.15 K, ±0.4 kcal/mol)**

reaction: type; reaction enthalpy (kcal/mol)
- OC1C=N1 + [H][H] (hydrogen) -> OC1CN1: hydrogenation of the C=N bond; -33.8
- OC1C=N1 + ClCl (chlorine) -> OC1(Cl)C=N1 + Cl (hydrogen chloride): chlorination of a saturated carbon; -30.3